Calculated heats of reaction (gas phase, 298.15 K, from a machine-learned potential, ±3 kJ/mol)

reaction	type	reaction enthalpy (kJ/mol)
CC(C)C(N)C(=O)OCN(C)C + ClCl (chlorine) ⇌ CC(C)C(N)C(=O)OCN(C)CCl + Cl (hydrogen chloride)	chlorination of a saturated carbon	-121.0
CC(C)C(N)C(=O)OCN(C)C + O (water) ⇌ CC(C)C(N)C(=O)O + CN(C)CO	hydrolysis of the C(=O)-O bond	21.5
CC(C)C(N)C(=O)OCN(C)C + C (methane) ⇌ CC (ethane) + CCC(N)C(=O)OCN(C)C	exchange of groups with methane	20.8
CC(C)C(N)C(=O)OCN(C)C + C (methane) ⇌ CC(=O)OCN(C)C + CC(C)CN	exchange of groups with methane	24.4
CC(C)C(N)C(=O)OCN(C)C + ClCl (chlorine) ⇌ CN(C)COC(=O)C(N)C(C)(C)Cl + Cl (hydrogen chloride)	chlorination of a saturated carbon	-128.7
CC(C)C(N)C(=O)OC[N+](=O)[O-] + O (water) ⇌ CC(C)C(N)C(=O)O + O=[N+]([O-])CO	hydrolysis of the C(=O)-O bond	3.7
CC(C)C(N)C(=O)OC[N+](=O)[O-] + ClCl (chlorine) ⇌ CC(C)(Cl)C(N)C(=O)OC[N+](=O)[O-] + Cl (hydrogen chloride)	chlorination of a saturated carbon	-129.4
CC(C)C(N)C(=O)OC[N+](=O)[O-] + C (methane) ⇌ CC (ethane) + CCC(N)C(=O)OC[N+](=O)[O-]	exchange of groups with methane	18.4
CC(C)C(N)C(=O)OC[N+](=O)[O-] + ClCl (chlorine) ⇌ CC(CCl)C(N)C(=O)OC[N+](=O)[O-] + Cl (hydrogen chloride)	chlorination of a saturated carbon	-112.3
CC(C)C(N)C(=O)OC[N+](=O)[O-] + 3 [H][H] (hydrogen) ⇌ CC(C)C(N)C(=O)OCN + 2 O (water)	reduction of the nitro group with hydrogen	-464.3